Conformers, calculated (gas phase, atoms numbered as in the SMILES, hydrogens last, machine-learned potential, ±0.1 kcal/mol)

COC(=O)[C@]12C[C@H]1C[C@H](Br)[C@H]2NC(C)=O:

| conformer | shape | energy above the lowest (kcal/mol) |
| --- | --- | --- |
| 1 | C1-O2-C3-O4 0°; O2-C3-C5-C6 27°; C9-C11-N12-C13 52°; C11-N12-C13-C14 176° | 0.00 |
| 2 | C1-O2-C3-O4 0°; O2-C3-C5-C6 -154°; C9-C11-N12-C13 51°; C11-N12-C13-C14 180° | 0.66 |
| 3 | C1-O2-C3-O4 0°; O2-C3-C5-C6 -155°; C9-C11-N12-C13 50°; C11-N12-C13-C14 -177° | 0.67 |
| 4 | C1-O2-C3-O4 -8°; O2-C3-C5-C6 -176°; C9-C11-N12-C13 152°; C11-N12-C13-C14 171° | 2.87 |
| 5 | C1-O2-C3-O4 2°; O2-C3-C5-C6 -148°; C9-C11-N12-C13 -75°; C11-N12-C13-C14 -171° | 4.26 |

COC(=O)[C@]12C[C@H]1C[C@@H](Br)[C@@H]2NC(C)=O:

| conformer | shape | energy above the lowest (kcal/mol) |
| --- | --- | --- |
| 1 | C1-O2-C3-O4 0°; O2-C3-C5-C6 25°; C9-C11-N12-C13 72°; C11-N12-C13-C14 168°; hydrogen bond N12-H···O4 1.98 Å | 0.00 |
| 2 | C1-O2-C3-O4 1°; O2-C3-C5-C6 48°; C9-C11-N12-C13 -57°; C11-N12-C13-C14 -170° | 0.19 |
| 3 | C1-O2-C3-O4 -2°; O2-C3-C5-C6 6°; C9-C11-N12-C13 119°; C11-N12-C13-C14 178°; hydrogen bond N12-H···O4 2.09 Å | 1.51 |
| 4 | C1-O2-C3-O4 -2°; O2-C3-C5-C6 -144°; C9-C11-N12-C13 74°; C11-N12-C13-C14 169° | 1.56 |
| 5 | C1-O2-C3-O4 0°; O2-C3-C5-C6 -127°; C9-C11-N12-C13 -58°; C11-N12-C13-C14 -171° | 1.68 |

COC(=O)[C@]12C[C@H]1CC[C@H](Cc1cccc3ccccc13)N2:

| conformer | shape | energy above the lowest (kcal/mol) |
| --- | --- | --- |
| 1 | C1-O2-C3-O4 1°; O2-C3-C5-C6 -138°; C9-C10-C11-C12 167°; C10-C11-C12-C13 104° | 0.00 |
| 2 | C1-O2-C3-O4 0°; O2-C3-C5-C6 -134°; C9-C10-C11-C12 179°; C10-C11-C12-C13 -87° | 0.75 |
| 3 | C1-O2-C3-O4 0°; O2-C3-C5-C6 -146°; C9-C10-C11-C12 161°; C10-C11-C12-C13 100° | 1.32 |
| 4 | C1-O2-C3-O4 1°; O2-C3-C5-C6 -134°; C9-C10-C11-C12 66°; C10-C11-C12-C13 82° | 2.07 |
| 5 | C1-O2-C3-O4 -1°; O2-C3-C5-C6 -160°; C9-C10-C11-C12 170°; C10-C11-C12-C13 1° | 3.45 |

COC(=O)[C@]12C[C@H]1CC[C@@H](Cc1cccc3ccccc13)N2:

| conformer | shape | energy above the lowest (kcal/mol) |
| --- | --- | --- |
| 1 | C1-O2-C3-O4 0°; O2-C3-C5-C6 -148°; C9-C10-C11-C12 -179°; C10-C11-C12-C13 -100° | 0.00 |
| 2 | C1-O2-C3-O4 1°; O2-C3-C5-C6 32°; C9-C10-C11-C12 -70°; C10-C11-C12-C13 102°; hydrogen bond N22-H···O4 2.20 Å | 0.02 |
| 3 | C1-O2-C3-O4 0°; O2-C3-C5-C6 32°; C9-C10-C11-C12 -70°; C10-C11-C12-C13 103°; hydrogen bond N22-H···O4 2.20 Å | 0.03 |
| 4 | C1-O2-C3-O4 2°; O2-C3-C5-C6 -149°; C9-C10-C11-C12 180°; C10-C11-C12-C13 -104° | 0.20 |
| 5 | C1-O2-C3-O4 0°; O2-C3-C5-C6 -150°; C9-C10-C11-C12 -67°; C10-C11-C12-C13 -81° | 1.83 |

COC(=O)[C@]12CC[C@H](C#Cc3cnccn3)C[C@]1(S(C)(=O)=O)CC2:

| conformer | shape | energy above the lowest (kcal/mol) |
| --- | --- | --- |
| 1 | C1-O2-C3-O4 -1°; O2-C3-C5-C6 -50°; C17-C18-S19-C20 -69°; C3 on C5 axial; C24 on C5 equatorial; C9 on C8 equatorial; S19 on C18 axial; C23 on C18 equatorial | 0.00 |
| 2 | C1-O2-C3-O4 0°; O2-C3-C5-C6 -51°; C17-C18-S19-C20 -69°; C3 on C5 axial; C24 on C5 equatorial; C9 on C8 equatorial; S19 on C18 axial; C23 on C18 equatorial | 0.04 |
| 3 | C1-O2-C3-O4 1°; O2-C3-C5-C6 144°; C17-C18-S19-C20 -70°; C3 on C5 axial; C24 on C5 equatorial; C9 on C8 equatorial; S19 on C18 axial; C23 on C18 equatorial | 2.12 |
| 4 | C1-O2-C3-O4 1°; O2-C3-C5-C6 143°; C17-C18-S19-C20 -70°; C3 on C5 axial; C24 on C5 equatorial; C9 on C8 equatorial; S19 on C18 axial; C23 on C18 equatorial | 2.48 |

COC(=O)[C@]12CC[C@H](C)[C@]1(C)N[C@@H]2O[C@H](CN(C)C)OC:

| conformer | shape | energy above the lowest (kcal/mol) |
| --- | --- | --- |
| 1 | C1-O2-C3-O4 -2°; O2-C3-C5-C6 158°; N12-C13-O14-C15 91°; C13-O14-C15-C16 -78°; O14-C15-C16-N17 85° | 0.00 |
| 2 | C1-O2-C3-O4 -2°; O2-C3-C5-C6 162°; N12-C13-O14-C15 76°; C13-O14-C15-C16 62°; O14-C15-C16-N17 -77° | 0.44 |
| 3 | C1-O2-C3-O4 4°; O2-C3-C5-C6 -48°; N12-C13-O14-C15 88°; C13-O14-C15-C16 -85°; O14-C15-C16-N17 170°; hydrogen bond N12-H···O4 2.15 Å | 0.70 |
| 4 | C1-O2-C3-O4 3°; O2-C3-C5-C6 -44°; N12-C13-O14-C15 63°; C13-O14-C15-C16 178°; O14-C15-C16-N17 172°; hydrogen bond N12-H···O4 2.12 Å | 0.98 |
| 5 | C1-O2-C3-O4 -3°; O2-C3-C5-C6 156°; N12-C13-O14-C15 90°; C13-O14-C15-C16 -83°; O14-C15-C16-N17 168° | 1.05 |